Acidities (computed, gas phase, 298.15 K, ±2 kJ/mol)

C#Cc1ccc2c(Br)c[nH]c2c1:

ion formed: atom; deprotonation enthalpy (kJ/mol)
C#Cc1ccc2c(Br)c[n-]c2c1: N; 1406
[C-]#Cc1ccc2c(Br)c[nH]c2c1: C; 1547

OCc1c[nH]c2cc(C(F)(F)F)ccc12:

OCc1c[n-]c2cc(C(F)(F)F)ccc12: N; 1404
[O-]Cc1c[nH]c2cc(C(F)(F)F)ccc12: O; 1535

C1CC2COCC2CN1:

C1CC2COCC2C[N-]1: N; 1612

CC#CCC(=O)SCC(F)F:

CC#C[CH-]C(=O)SCC(F)F: C; 1422

CC(=O)Nc1cc(N(C)C)on1:

CC(=O)[N-]c1cc(N(C)C)on1: N; 1454
[CH2-]C(=O)Nc1cc(N(C)C)on1: C; 1529